Computed deprotonation enthalpies (gas phase, 298.15 K, from a machine-learned potential, ±0.02 eV):

CC(C=O)CS

ion formed,atom,deprotonation enthalpy (eV)
CC(C=O)C[S-],S,15.020
C[C-](C=O)CS,C,15.417

CC(=O)CC(C)(O)C#N

ion formed,atom,deprotonation enthalpy (eV)
CC(=O)[CH-]C(C)(O)C#N,C,14.913
[CH2-]C(=O)CC(C)(O)C#N,C,14.949
CC(=O)CC(C)([O-])C#N,O,15.128

CCNC(=O)CC(=O)O

ion formed,atom,deprotonation enthalpy (eV)
CCNC(=O)CC(=O)[O-],O,14.362
CC[N-]C(=O)CC(=O)O,N,14.636
CCNC(=O)[CH-]C(=O)O,C,14.793

O=C(O)c1ccnnn1

ion formed,atom,deprotonation enthalpy (eV)
O=C([O-])c1ccnnn1,O,14.349